Bonds broken and formed, calculated (gas phase, 298.15 K, bond dissociation enthalpies in kJ/mol, machine-learned potential, ±3 kJ/mol)

CCC1OCCCO1 + Br (hydrogen bromide) -> CC(Br)C1OCCCO1 + [H][H] (hydrogen)
Broken: C-H in CCC1OCCCO1 422, Br-H in Br (hydrogen bromide) 365
Formed: C-Br in CC(Br)C1OCCCO1 297, H-H in [H][H] (hydrogen) 435
ΔH = 787 - 732 = 55 kJ/mol

CCCC(CCl)N1CSCCCC1NC(C)=O + Cl (hydrogen chloride) -> CCCC(CCl)N1CSC(Cl)CCC1NC(C)=O + [H][H] (hydrogen)
Broken: C-H in CCCC(CCl)N1CSCCCC1NC(C)=O 394, Cl-H in Cl (hydrogen chloride) 431
Formed: C-Cl in CCCC(CCl)N1CSC(Cl)CCC1NC(C)=O 318, H-H in [H][H] (hydrogen) 435
ΔH = 825 - 753 = 72 kJ/mol

CCCC1(NC(=O)c2ncon2)CC(C(CC)CO)CCCN1 + O (water) -> O=C(O)c1ncon1 + CCCC1(N)CC(C(CC)CO)CCCN1
Broken: C-N in CCCC1(NC(=O)c2ncon2)CC(C(CC)CO)CCCN1 438, O-H in O (water) 496
Formed: C-O in O=C(O)c1ncon1 457, N-H in CCCC1(N)CC(C(CC)CO)CCCN1 422
ΔH = 934 - 879 = 55 kJ/mol